Computed bond lengths and angles (gas phase, atoms numbered as in the SMILES, hydrogens last):

F[C@H]1CO[C@H](c2ccccc2)C1:

bond	length (Å)
F1-C2	1.396
C2-C3	1.525
C3-O4	1.425
O4-C5	1.423
C5-C6	1.501
C6:C7	1.392
C7:C8	1.392
C8:C9	1.390
C9:C10	1.391
C10:C11	1.389
C5-C12	1.528
C12-C2	1.512
C11:C6	1.394
C2-H13	1.087
C3-H14	1.089
C3-H15	1.091
C5-H16	1.096
C7-H17	1.080
C8-H18	1.081
C9-H19	1.081
C10-H20	1.081
C11-H21	1.083
C12-H22	1.091
C12-H23	1.087

angle	value (degrees)
F1-C2-C3	109.1
F1-C2-C12	108.9
C3-C2-C12	103.2
C2-C3-O4	107.1
C3-O4-C5	108.6
O4-C5-C6	110.8
O4-C5-C12	103.3
C6-C5-C12	114.3
C5-C6-C7	121.7
C5-C6-C11	119.0
C7-C6-C11	119.3
C6-C7-C8	120.1
C7-C8-C9	120.4
C8-C9-C10	119.7

CCc1c(F)ccnc1S(N)(=O)=O:

bond	length (Å)
C1-C2	1.529
C2-C3	1.503
C3:C4	1.388
C4-F5	1.336
C4:C6	1.382
C6:C7	1.385
C7:N8	1.335
N8:C9	1.329
C9-S10	1.794
S10-N11	1.622
S10=O12	1.425
S10=O13	1.426
C9:C3	1.399
C1-H14	1.088
C1-H15	1.088
C1-H16	1.089
C2-H17	1.090
C2-H18	1.087
C6-H19	1.079
C7-H20	1.081
N11-H21	1.011
N11-H22	1.011

angle	value (degrees)
C1-C2-C3	111.7
C2-C3-C4	120.7
C2-C3-C9	125.6
C4-C3-C9	113.7
C3-C4-F5	118.6
C3-C4-C6	122.8
F5-C4-C6	118.6
C4-C6-C7	117.1
C6-C7-N8	123.0
C7-N8-C9	117.4
N8-C9-S10	115.0
N8-C9-C3	126.0
S10-C9-C3	119.1
C9-S10-N11	106.1